## Computed bond dissociation enthalpies of CNc1coc(F)c1 (isolated molecules, 298.15 K, machine-learned potential, ±0.02 eV)

| bond | radicals formed | bond dissociation enthalpy (eV) |
| --- | --- | --- |
| C-F | CNc1c[c]oc1 + fluorine atom ([F]) | 5.672 |
| C-H | CNc1[c]c(F)oc1 + hydrogen atom ([H]) | 5.292 |
| C-H | CNc1[c]oc(F)c1 + hydrogen atom ([H]) | 4.978 |
| C-N | C[NH] + Fc1c[c]co1 | 4.558 |
| C-H | [CH2]Nc1coc(F)c1 + hydrogen atom ([H]) | 4.026 |
| N-H | C[N]c1coc(F)c1 + hydrogen atom ([H]) | 3.684 |
| C-N | methyl radical ([CH3]) + [NH]c1coc(F)c1 | 3.002 |